# Electron affinities of radicals, computed (isolated molecules, 298.15 K, ±0.016 eV)

radical: anion; electron affinity (eV)
[O]B(O)C=S: [O-]B(O)C=S; 3.311
[O]C=S: [O-]C=S; 3.038